## Computed bond dissociation enthalpies (isolated molecules, 298.15 K, ±0.02 eV)

### OC(Cl)CCl

{"bond": "O-H", "radicals_formed": "[O]C(Cl)CCl + [H] (hydrogen atom)", "bond_dissociation_enthalpy_ev": 4.685}
{"bond": "C-H", "radicals_formed": "OC(Cl)[CH]Cl + [H] (hydrogen atom)", "bond_dissociation_enthalpy_ev": 4.249}
{"bond": "C-H", "radicals_formed": "O[C](Cl)CCl + [H] (hydrogen atom)", "bond_dissociation_enthalpy_ev": 4.151}
{"bond": "C-O", "radicals_formed": "[OH] (hydroxyl radical) + Cl[CH]CCl", "bond_dissociation_enthalpy_ev": 4.134}
{"bond": "C-C", "radicals_formed": "O[CH]Cl + [CH2]Cl", "bond_dissociation_enthalpy_ev": 3.716}
{"bond": "C-Cl", "radicals_formed": "[CH2]C(O)Cl + [Cl] (chlorine atom)", "bond_dissociation_enthalpy_ev": 3.626}
{"bond": "C-Cl", "radicals_formed": "O[CH]CCl + [Cl] (chlorine atom)", "bond_dissociation_enthalpy_ev": 3.515}

### OCC(Cl)Cc1ccccc1

{"bond": "C-H", "radicals_formed": "OCC(Cl)Cc1[c]cccc1 + [H] (hydrogen atom)", "bond_dissociation_enthalpy_ev": 4.913}
{"bond": "C-H", "radicals_formed": "OCC(Cl)Cc1cc[c]cc1 + [H] (hydrogen atom)", "bond_dissociation_enthalpy_ev": 4.897}
{"bond": "C-H", "radicals_formed": "OCC(Cl)Cc1c[c]ccc1 + [H] (hydrogen atom)", "bond_dissociation_enthalpy_ev": 4.885}
{"bond": "O-H", "radicals_formed": "[O]CC(Cl)Cc1ccccc1 + [H] (hydrogen atom)", "bond_dissociation_enthalpy_ev": 4.635}
{"bond": "C-C", "radicals_formed": "[CH2]C(Cl)CO + [c]1ccccc1 (phenyl radical)", "bond_dissociation_enthalpy_ev": 4.470}
{"bond": "C-H", "radicals_formed": "OC[C](Cl)Cc1ccccc1 + [H] (hydrogen atom)", "bond_dissociation_enthalpy_ev": 4.258}
{"bond": "C-O", "radicals_formed": "[OH] (hydroxyl radical) + [CH2]C(Cl)Cc1ccccc1", "bond_dissociation_enthalpy_ev": 4.159}
{"bond": "C-H", "radicals_formed": "O[CH]C(Cl)Cc1ccccc1 + [H] (hydrogen atom)", "bond_dissociation_enthalpy_ev": 4.151}
{"bond": "C-H", "radicals_formed": "OCC(Cl)[CH]c1ccccc1 + [H] (hydrogen atom)", "bond_dissociation_enthalpy_ev": 3.849}
{"bond": "C-C", "radicals_formed": "[CH2]O + Cl[CH]Cc1ccccc1", "bond_dissociation_enthalpy_ev": 3.792}
{"bond": "C-Cl", "radicals_formed": "OC[CH]Cc1ccccc1 + [Cl] (chlorine atom)", "bond_dissociation_enthalpy_ev": 3.783}
{"bond": "C-C", "radicals_formed": "OC[CH]Cl + [CH2]c1ccccc1 (benzyl radical)", "bond_dissociation_enthalpy_ev": 3.412}

### OCC(Cl)c1ccc(F)cc1

{"bond": "C-F", "radicals_formed": "OCC(Cl)c1cc[c]cc1 + [F] (fluorine atom)", "bond_dissociation_enthalpy_ev": 5.489}
{"bond": "C-H", "radicals_formed": "OCC(Cl)c1c[c]c(F)cc1 + [H] (hydrogen atom)", "bond_dissociation_enthalpy_ev": 5.010}
{"bond": "C-H", "radicals_formed": "OCC(Cl)c1[c]cc(F)cc1 + [H] (hydrogen atom)", "bond_dissociation_enthalpy_ev": 4.915}
{"bond": "O-H", "radicals_formed": "[O]CC(Cl)c1ccc(F)cc1 + [H] (hydrogen atom)", "bond_dissociation_enthalpy_ev": 4.654}
{"bond": "C-C", "radicals_formed": "OC[CH]Cl + Fc1cc[c]cc1", "bond_dissociation_enthalpy_ev": 4.455}
{"bond": "C-O", "radicals_formed": "[OH] (hydroxyl radical) + [CH2]C(Cl)c1ccc(F)cc1", "bond_dissociation_enthalpy_ev": 4.147}
{"bond": "C-H", "radicals_formed": "O[CH]C(Cl)c1ccc(F)cc1 + [H] (hydrogen atom)", "bond_dissociation_enthalpy_ev": 4.091}
{"bond": "C-H", "radicals_formed": "OC[C](Cl)c1ccc(F)cc1 + [H] (hydrogen atom)", "bond_dissociation_enthalpy_ev": 3.852}
{"bond": "C-C", "radicals_formed": "[CH2]O + Fc1ccc([CH]Cl)cc1", "bond_dissociation_enthalpy_ev": 3.275}
{"bond": "C-Cl", "radicals_formed": "OC[CH]c1ccc(F)cc1 + [Cl] (chlorine atom)", "bond_dissociation_enthalpy_ev": 3.269}

### OCC(Cl)c1ccco1

{"bond": "C-H", "radicals_formed": "OCC(Cl)c1[c]cco1 + [H] (hydrogen atom)", "bond_dissociation_enthalpy_ev": 5.217}
{"bond": "C-H", "radicals_formed": "OCC(Cl)c1c[c]co1 + [H] (hydrogen atom)", "bond_dissociation_enthalpy_ev": 5.214}
{"bond": "C-H", "radicals_formed": "OCC(Cl)c1cc[c]o1 + [H] (hydrogen atom)", "bond_dissociation_enthalpy_ev": 5.208}
{"bond": "C-C", "radicals_formed": "OC[CH]Cl + [c]1ccco1", "bond_dissociation_enthalpy_ev": 4.775}
{"bond": "O-H", "radicals_formed": "[O]CC(Cl)c1ccco1 + [H] (hydrogen atom)", "bond_dissociation_enthalpy_ev": 4.635}
{"bond": "C-H", "radicals_formed": "O[CH]C(Cl)c1ccco1 + [H] (hydrogen atom)", "bond_dissociation_enthalpy_ev": 4.139}
{"bond": "C-O", "radicals_formed": "[OH] (hydroxyl radical) + [CH2]C(Cl)c1ccco1", "bond_dissociation_enthalpy_ev": 4.134}
{"bond": "C-H", "radicals_formed": "OC[C](Cl)c1ccco1 + [H] (hydrogen atom)", "bond_dissociation_enthalpy_ev": 3.722}
{"bond": "C-C", "radicals_formed": "[CH2]O + Cl[CH]c1ccco1", "bond_dissociation_enthalpy_ev": 3.187}
{"bond": "C-Cl", "radicals_formed": "OC[CH]c1ccco1 + [Cl] (chlorine atom)", "bond_dissociation_enthalpy_ev": 3.042}

### OCC(S)Cl

{"bond": "O-H", "radicals_formed": "[O]CC(S)Cl + [H] (hydrogen atom)", "bond_dissociation_enthalpy_ev": 4.666}
{"bond": "C-O", "radicals_formed": "[OH] (hydroxyl radical) + [CH2]C(S)Cl", "bond_dissociation_enthalpy_ev": 4.156}
{"bond": "C-H", "radicals_formed": "O[CH]C(S)Cl + [H] (hydrogen atom)", "bond_dissociation_enthalpy_ev": 4.100}
{"bond": "C-H", "radicals_formed": "OC[C](S)Cl + [H] (hydrogen atom)", "bond_dissociation_enthalpy_ev": 4.084}
{"bond": "S-H", "radicals_formed": "OCC([S])Cl + [H] (hydrogen atom)", "bond_dissociation_enthalpy_ev": 3.836}
{"bond": "C-C", "radicals_formed": "[CH2]O + S[CH]Cl", "bond_dissociation_enthalpy_ev": 3.575}
{"bond": "C-Cl", "radicals_formed": "OC[CH]S + [Cl] (chlorine atom)", "bond_dissociation_enthalpy_ev": 3.364}
{"bond": "C-S", "radicals_formed": "OC[CH]Cl + [SH] (sulfanyl radical)", "bond_dissociation_enthalpy_ev": 3.158}

### OCC([SiH3])Cl

{"bond": "O-H", "radicals_formed": "[O]CC([SiH3])Cl + [H] (hydrogen atom)", "bond_dissociation_enthalpy_ev": 4.638}
{"bond": "C-H", "radicals_formed": "OC[C]([SiH3])Cl + [H] (hydrogen atom)", "bond_dissociation_enthalpy_ev": 4.086}
{"bond": "C-O", "radicals_formed": "[OH] (hydroxyl radical) + [CH2]C([SiH3])Cl", "bond_dissociation_enthalpy_ev": 4.072}
{"bond": "C-H", "radicals_formed": "O[CH]C([SiH3])Cl + [H] (hydrogen atom)", "bond_dissociation_enthalpy_ev": 4.035}
{"bond": "Si-H", "radicals_formed": "OCC([SiH2])Cl + [H] (hydrogen atom)", "bond_dissociation_enthalpy_ev": 4.028}
{"bond": "C-Si", "radicals_formed": "OC[CH]Cl + [SiH3]", "bond_dissociation_enthalpy_ev": 3.597}
{"bond": "C-C", "radicals_formed": "[CH2]O + [SiH3][CH]Cl", "bond_dissociation_enthalpy_ev": 3.557}
{"bond": "C-Cl", "radicals_formed": "OC[CH][SiH3] + [Cl] (chlorine atom)", "bond_dissociation_enthalpy_ev": 3.522}

### OCCC(Cl)Cc1cccs1

{"bond": "C-H", "radicals_formed": "OCCC(Cl)Cc1cc[c]s1 + [H] (hydrogen atom)", "bond_dissociation_enthalpy_ev": 5.096}
{"bond": "C-H", "radicals_formed": "OCCC(Cl)Cc1c[c]cs1 + [H] (hydrogen atom)", "bond_dissociation_enthalpy_ev": 5.001}
{"bond": "C-H", "radicals_formed": "OCCC(Cl)Cc1[c]ccs1 + [H] (hydrogen atom)", "bond_dissociation_enthalpy_ev": 5.000}
{"bond": "C-C", "radicals_formed": "[CH2]C(Cl)CCO + [c]1cccs1", "bond_dissociation_enthalpy_ev": 4.662}
{"bond": "O-H", "radicals_formed": "[O]CCC(Cl)Cc1cccs1 + [H] (hydrogen atom)", "bond_dissociation_enthalpy_ev": 4.543}
{"bond": "C-H", "radicals_formed": "OC[CH]C(Cl)Cc1cccs1 + [H] (hydrogen atom)", "bond_dissociation_enthalpy_ev": 4.332}
{"bond": "C-H", "radicals_formed": "OCC[C](Cl)Cc1cccs1 + [H] (hydrogen atom)", "bond_dissociation_enthalpy_ev": 4.211}
{"bond": "C-H", "radicals_formed": "O[CH]CC(Cl)Cc1cccs1 + [H] (hydrogen atom)", "bond_dissociation_enthalpy_ev": 4.132}
{"bond": "C-O", "radicals_formed": "[OH] (hydroxyl radical) + [CH2]CC(Cl)Cc1cccs1", "bond_dissociation_enthalpy_ev": 4.115}
{"bond": "C-C", "radicals_formed": "[CH2]CO + Cl[CH]Cc1cccs1", "bond_dissociation_enthalpy_ev": 3.879}
{"bond": "C-C", "radicals_formed": "[CH2]O + [CH2]C(Cl)Cc1cccs1", "bond_dissociation_enthalpy_ev": 3.775}
{"bond": "C-Cl", "radicals_formed": "OCC[CH]Cc1cccs1 + [Cl] (chlorine atom)", "bond_dissociation_enthalpy_ev": 3.710}
{"bond": "C-H", "radicals_formed": "OCCC(Cl)[CH]c1cccs1 + [H] (hydrogen atom)", "bond_dissociation_enthalpy_ev": 3.704}
{"bond": "C-C", "radicals_formed": "OCC[CH]Cl + [CH2]c1cccs1", "bond_dissociation_enthalpy_ev": 3.214}

### OCCC(Cl)Cl

{"bond": "O-H", "radicals_formed": "[O]CCC(Cl)Cl + [H] (hydrogen atom)", "bond_dissociation_enthalpy_ev": 4.585}
{"bond": "C-H", "radicals_formed": "OC[CH]C(Cl)Cl + [H] (hydrogen atom)", "bond_dissociation_enthalpy_ev": 4.371}
{"bond": "C-H", "radicals_formed": "OCC[C](Cl)Cl + [H] (hydrogen atom)", "bond_dissociation_enthalpy_ev": 4.151}
{"bond": "C-H", "radicals_formed": "O[CH]CC(Cl)Cl + [H] (hydrogen atom)", "bond_dissociation_enthalpy_ev": 4.122}
{"bond": "C-O", "radicals_formed": "[OH] (hydroxyl radical) + [CH2]CC(Cl)Cl", "bond_dissociation_enthalpy_ev": 4.119}
{"bond": "C-C", "radicals_formed": "[CH2]CO + Cl[CH]Cl", "bond_dissociation_enthalpy_ev": 3.848}
{"bond": "C-C", "radicals_formed": "[CH2]O + [CH2]C(Cl)Cl", "bond_dissociation_enthalpy_ev": 3.830}
{"bond": "C-Cl", "radicals_formed": "OCC[CH]Cl + [Cl] (chlorine atom)", "bond_dissociation_enthalpy_ev": 3.491}